Reaction thermochemistry, computed (gas phase, 298.15 K, ±0.8 kcal/mol)

reaction	ΔH (kcal/mol)	Gibbs energy of reaction (kcal/mol)
C=C(C)C=CC(OC(Br)CBr)S(C)(=O)=O = C=COC(C=CC(=C)C)S(C)(=O)=O + BrBr (bromine)	27.9	15.7
C=COC(C(Br)CC(=C)C)S(C)(=O)=O = C=COC(C=CC(=C)C)S(C)(=O)=O + Br (hydrogen bromide)	7.9	-3.3
C=COC(C(Cl)CC(=C)C)S(C)(=O)=O = C=COC(C=CC(=C)C)S(C)(=O)=O + Cl (hydrogen chloride)	7.0	-4.5
C=C(C)C=CC(OC(C)O)S(C)(=O)=O = C=COC(C=CC(=C)C)S(C)(=O)=O + O (water)	19.8	8.2